**Tautomeric equilibria, calculated (isolated molecules, 298.15 K, from a machine-learned potential, ±2 kJ/mol)**

tautomer A: tautomer B, ΔH (A to B) (kJ/mol), ΔG (A to B) (kJ/mol)
N#Cc1ccc(-c2cc[nH]n2)cc1: N#Cc1ccc(-c2ccn[nH]2)cc1, 8.1, 7.5
NC(=O)CCCCC(F)(F)F: NC(O)=CCCCC(F)(F)F, 96.4, 100.3
NC(=O)CCCCC(F)(F)F: N=C(O)CCCCC(F)(F)F, 53.9, 57.0
CC(=O)c1ccncn1: C=C(O)c1ccncn1, 30.4, 34.1